# Proton affinities, computed (isolated molecules, 298.15 K, ±2 kJ/mol)

## C=C(C)C=Cc1cccc(S(C)=O)c1

ion formed: atom | proton affinity (kJ/mol)
- C=C(C)C=Cc1cccc(S(C)=[OH+])c1: O | 909.6

## C=C(C)c1cccc(C=CB(O)O)c1

- C=C(C)c1cccc(C=CB(O)[OH2+])c1: O | 804.9